Distorted molecules, calculated positions (Å) and forces (meV/Å, ±9). Atoms in the order of the SMILES, hydrogens last

CSc1ccc(-c2ccc([N+](=O)[O-])cc2)s1

Energy above the relaxed shape: 1814 meV

atom x y z Fx Fy Fz
C1 -1.315 -2.599 4.372 -3149 3767 284
S2 0.248 -1.786 4.458 559 1036 -416
C3 0.152 -0.690 3.031 -49 39 2257
C4 -0.029 0.688 3.034 181 -1649 -551
C5 0.066 1.172 1.704 -1711 2976 -39
C6 0.242 0.212 0.773 495 -1584 -1638
C7 0.315 0.348 -0.709 1001 3046 881
C8 0.204 -0.674 -1.584 -551 -1205 -2573
C9 0.301 -0.509 -3.013 106 -32 2228
C10 0.553 0.796 -3.411 -188 -3973 -4816
N11 0.676 0.992 -4.981 -458 2913 5577
O12 0.512 0.023 -5.607 -75 -2176 -2983
O13 0.823 2.170 -5.277 212 -527 -1407
C14 0.700 1.834 -2.625 416 5233 936
C15 0.615 1.640 -1.282 -86 1363 3753
S16 0.432 -1.383 1.528 -31 1168 -1221
H17 -2.255 -1.808 4.426 2395 -1584 -53
H18 -1.475 -3.070 3.457 -21 -1307 -1255
H19 -1.456 -3.174 5.239 106 -1173 868
H20 -0.303 1.226 3.916 121 305 214
H21 -0.271 2.254 1.410 1025 -2157 621
H22 -0.072 -1.635 -1.227 -24 -796 270
H23 0.190 -1.404 -3.644 118 982 122
H24 0.815 2.913 -3.047 -2 -2322 705
H25 0.769 2.578 -0.552 -390 -2344 -1765

O=C(Cc1ccc(Cl)cc1)C[C@@H](O)B(O)O

Energy above the relaxed shape: 553 meV

atom x y z Fx Fy Fz
O1 -1.780 -1.191 -0.232 -1339 -2479 -1589
C2 -1.224 -0.383 0.426 929 2436 935
C3 -1.588 1.085 0.217 1019 275 -463
C4 -0.562 1.703 -0.749 -299 136 -449
C5 0.344 2.664 -0.358 824 482 1885
C6 1.335 3.182 -1.207 -668 121 -419
C7 1.317 2.781 -2.525 -712 -586 111
Cl8 2.443 3.440 -3.642 135 14 -174
C9 0.357 1.825 -2.972 2656 1765 -1296
C10 -0.535 1.331 -2.119 -1505 -1149 2431
C11 -0.127 -0.689 1.397 1838 2200 -657
C12 0.634 -1.969 1.186 1157 -174 894
O13 1.889 -1.888 1.949 -971 911 -962
B14 -0.143 -3.272 1.572 -2346 -286 -1607
O15 0.417 -4.120 2.423 1370 -117 978
O16 -1.381 -3.615 1.022 1274 621 530
H17 -2.583 1.169 -0.213 -11 -163 140
H18 -1.518 1.615 1.156 -133 210 254
H19 0.400 3.011 0.707 -318 -420 -1046
H20 2.010 3.962 -0.884 55 -172 108
H21 0.454 1.543 -4.006 -350 -247 -154
H22 -1.218 0.555 -2.390 -359 -278 -498
H23 0.638 0.193 1.346 -1212 -1424 -71
H24 -0.513 -0.593 2.376 -583 -55 1237
H25 0.900 -1.995 0.141 149 -172 -546
H26 1.966 -2.693 2.439 35 -694 404
H27 -0.084 -4.899 2.603 -527 -644 79
H28 -1.662 -2.899 0.432 -111 -111 -53